# Conformers (computed, isolated molecules, atoms numbered as in the SMILES, hydrogens last, from a machine-learned potential, ±0.004 eV)

## C[C@@H]1CCCC[C@H]2SCCC[C@@H]12

conformer: shape | relative energy (eV)
- 1: C6 on C7 equatorial; C2 on C12 axial | 0.000
- 2: C6 on C7 equatorial; C2 on C12 axial | 0.003
- 3: C6 on C7 axial; C2 on C12 equatorial | 0.064
- 4: differs in other angles | 0.155
- 5: differs in other angles | 0.179

## C[C@@H]1CCCC[C@H]2SCCC[C@H]12

- 1: C6 on C7 equatorial; C2 on C12 equatorial | 0.000
- 2: C6 on C7 equatorial; C2 on C12 equatorial | 0.110
- 3: differs in other angles | 0.140
- 4: differs in other angles | 0.143
- 5: differs in other angles | 0.239

## C=CO[C@@H](/C=C\[C@H]1CO1)c1ccccc1

- 1: C1-C2-O3-C4 2°; C2-O3-C4-C5 166°; O3-C4-C5-C6 -136°; C5-C6-C7-C8 -85°; O3-C4-C10-C11 146° | 0.000
- 2: C1-C2-O3-C4 1°; C2-O3-C4-C5 78°; O3-C4-C5-C6 -134°; C5-C6-C7-C8 -86°; O3-C4-C10-C11 149° | 0.015
- 3: C1-C2-O3-C4 -1°; C2-O3-C4-C5 77°; O3-C4-C5-C6 -133°; C5-C6-C7-C8 150°; O3-C4-C10-C11 176° | 0.025
- 4: C1-C2-O3-C4 172°; C2-O3-C4-C5 171°; O3-C4-C5-C6 -134°; C5-C6-C7-C8 -87°; O3-C4-C10-C11 -36° | 0.055
- 5: C1-C2-O3-C4 2°; C2-O3-C4-C5 161°; O3-C4-C5-C6 137°; C5-C6-C7-C8 143°; O3-C4-C10-C11 141° | 0.074

## C/C(=C/O)CN

- 1: C2-C3-O4-H11 9°; C1-C2-C5-N6 152°; C2-C5-N6-H14 172°; hydrogen bond O4-H···N6 1.86 Å | 0.000
- 2: C2-C3-O4-H11 -2°; C1-C2-C5-N6 65°; C2-C5-N6-H14 -178° | 0.221
- 3: C2-C3-O4-H11 -1°; C1-C2-C5-N6 73°; C2-C5-N6-H14 -64° | 0.226
- 4: C2-C3-O4-H11 -180°; C1-C2-C5-N6 63°; C2-C5-N6-H14 -175° | 0.228
- 5: C2-C3-O4-H11 -178°; C1-C2-C5-N6 69°; C2-C5-N6-H14 -60° | 0.237

## CC(=O)c1c(NN)cc(C)c(C(=O)Nc2ccsn2)c1C(F)(F)F

- 1: C1-C2-C4-C5 115°; C4-C5-N6-N7 170°; C5-N6-N7-H29 146°; C9-C11-C12-O13 62°; C11-C12-N14-C15 -177°; hydrogen bond N6-H···O3 2.07 Å | 0.000
- 2: C1-C2-C4-C5 114°; C4-C5-N6-N7 169°; C5-N6-N7-H29 78°; C9-C11-C12-O13 63°; C11-C12-N14-C15 -177°; hydrogen bond N6-H···O3 2.11 Å | 0.024
- 3: C1-C2-C4-C5 -115°; C4-C5-N6-N7 -170°; C5-N6-N7-H29 98°; C9-C11-C12-O13 104°; C11-C12-N14-C15 176°; hydrogen bond N6-H···O3 2.08 Å | 0.027
- 4: C1-C2-C4-C5 121°; C4-C5-N6-N7 169°; C5-N6-N7-H29 144°; C9-C11-C12-O13 64°; C11-C12-N14-C15 -178°; hydrogen bond N6-H···O3 2.02 Å | 0.032
- 5: C1-C2-C4-C5 113°; C4-C5-N6-N7 169°; C5-N6-N7-H29 -41°; C9-C11-C12-O13 -102°; C11-C12-N14-C15 -177°; hydrogen bond N6-H···O3 2.12 Å | 0.052

## C[Si](C)(C)[C@@H](CO)C(=O)O

- 1: C1-Si2-C5-C6 -87°; Si2-C5-C6-O7 54°; C5-C6-O7-H23 64°; Si2-C5-C8-O9 -103°; C5-C8-O10-H24 -178°; hydrogen bond O7-H···O9 2.13 Å | 0.000
- 2: C1-Si2-C5-C6 -79°; Si2-C5-C6-O7 179°; C5-C6-O7-H23 -68°; Si2-C5-C8-O9 -109°; C5-C8-O10-H24 180°; hydrogen bond O7-H···O9 2.21 Å | 0.051
- 3: C1-Si2-C5-C6 157°; Si2-C5-C6-O7 50°; C5-C6-O7-H23 66°; Si2-C5-C8-O9 75°; C5-C8-O10-H24 178° | 0.086
- 4: C1-Si2-C5-C6 158°; Si2-C5-C6-O7 58°; C5-C6-O7-H23 174°; Si2-C5-C8-O9 83°; C5-C8-O10-H24 2°; hydrogen bond O10-H···O7 1.84 Å | 0.182
- 5: C1-Si2-C5-C6 74°; Si2-C5-C6-O7 -172°; C5-C6-O7-H23 -172°; Si2-C5-C8-O9 94°; C5-C8-O10-H24 179° | 0.185